Bond dissociation enthalpies (computed, isolated molecules, 298.15 K, ±2 kJ/mol)

O=C=NCC(F)F

bond  radicals formed                       bond dissociation enthalpy (kJ/mol)
C-F   O=C=NC[CH]F + fluorine atom ([F])     505
C-H   O=C=NC[C](F)F + hydrogen atom ([H])   429
C-H   O=C=N[CH]C(F)F + hydrogen atom ([H])  395
C-N   [N]=C=O + [CH2]C(F)F                  384
C-C   [CH2]N=C=O + F[CH]F                   367

CCc1nsnc1C#N

bond  radicals formed                           bond dissociation enthalpy (kJ/mol)
C-C   CCc1[c]nsn1 + [C]#N                       546
C-C   ethyl radical ([CH2]C) + N#Cc1[c]nsn1     453
C-H   [CH2]Cc1nsnc1C#N + hydrogen atom ([H])    429
C-H   C[CH]c1nsnc1C#N + hydrogen atom ([H])     368
C-C   methyl radical ([CH3]) + [CH2]c1nsnc1C#N  336

CC(c1cnc2nnccc2n1)N(c1ccon1)c1nccnn1

bond  radicals formed                                                  bond dissociation enthalpy (kJ/mol)
C-H   CC(c1cnc2nnccc2n1)N(c1[c]con1)c1nccnn1 + hydrogen atom ([H])     502
C-H   CC(c1cnc2nnccc2n1)N(c1c[c]on1)c1nccnn1 + hydrogen atom ([H])     497
C-H   CC(c1cnc2nnc[c]c2n1)N(c1ccon1)c1nccnn1 + hydrogen atom ([H])     472
C-H   CC(c1cnc2nnccc2n1)N(c1ccon1)c1nc[c]nn1 + hydrogen atom ([H])     465
C-H   CC(c1cnc2nn[c]cc2n1)N(c1ccon1)c1nccnn1 + hydrogen atom ([H])     463
C-H   CC(c1cnc2nnccc2n1)N(c1ccon1)c1n[c]cnn1 + hydrogen atom ([H])     441
C-H   CC(c1[c]nc2nnccc2n1)N(c1ccon1)c1nccnn1 + hydrogen atom ([H])     440
C-N   CC([N]c1nccnn1)c1cnc2nnccc2n1 + [c]1ccon1                        435
C-H   [CH2]C(c1cnc2nnccc2n1)N(c1ccon1)c1nccnn1 + hydrogen atom ([H])   429
C-C   C[CH]N(c1ccon1)c1nccnn1 + [c]1cnc2nnccc2n1                       402
C-N   CC([N]c1ccon1)c1cnc2nnccc2n1 + [c]1nccnn1                        397
C-H   C[C](c1cnc2nnccc2n1)N(c1ccon1)c1nccnn1 + hydrogen atom ([H])     352
C-C   methyl radical ([CH3]) + [CH](c1cnc2nnccc2n1)N(c1ccon1)c1nccnn1  309
C-N   C[CH]c1cnc2nnccc2n1 + c1cnc([N]c2ccon2)nn1                       276

O=C(O)C1CC1C=Cc1ccc(C(F)(F)F)cc1

bond  radicals formed                                            bond dissociation enthalpy (kJ/mol)
C-C   [CH]=CC1CC1C(=O)O + FC(F)(F)c1cc[c]cc1                     493
C-F   O=C(O)C1CC1C=Cc1ccc([C](F)F)cc1 + fluorine atom ([F])      492
C-H   O=C(O)C1CC1C=Cc1c[c]c(C(F)(F)F)cc1 + hydrogen atom ([H])   477
C-H   O=C(O)C1CC1C=Cc1[c]cc(C(F)(F)F)cc1 + hydrogen atom ([H])   473
C-C   O=C(O)C1[CH]C1 + [CH]=Cc1ccc(C(F)(F)F)cc1                  468
C-C   O=C(O)C1CC1C=Cc1cc[c]cc1 + F[C](F)F                        465
C-H   O=C(O)C1[CH]C1C=Cc1ccc(C(F)(F)F)cc1 + hydrogen atom ([H])  461
O-H   [O]C(=O)C1CC1C=Cc1ccc(C(F)(F)F)cc1 + hydrogen atom ([H])   460
C-O   O=[C]C1CC1C=Cc1ccc(C(F)(F)F)cc1 + hydroxyl radical ([OH])  460
C-H   O=C(O)[C]1CC1C=Cc1ccc(C(F)(F)F)cc1 + hydrogen atom ([H])   452
C-H   O=C(O)C1CC1[C]=Cc1ccc(C(F)(F)F)cc1 + hydrogen atom ([H])   449
C-H   O=C(O)C1CC1C=[C]c1ccc(C(F)(F)F)cc1 + hydrogen atom ([H])   439
C-C   O=[C]O + FC(F)(F)c1ccc(C=CC2[CH]C2)cc1                     438
C-H   O=C(O)C1C[C]1C=Cc1ccc(C(F)(F)F)cc1 + hydrogen atom ([H])   387

C#CCNC(=O)NC(=C)C

bond  radicals formed                              bond dissociation enthalpy (kJ/mol)
C-H   [C]#CCNC(=O)NC(=C)C + hydrogen atom ([H])    558
C-C   [C]#C + [CH2]NC(=O)NC(=C)C                   489
C-H   [CH]=C(C)NC(=O)NCC#C + hydrogen atom ([H])   465
C-N   C#CCNC([NH])=O + C=[C]C                      428
N-H   C#CC[N]C(=O)NC(=C)C + hydrogen atom ([H])    422
C-C   C#CCNC(=O)N[C]=C + methyl radical ([CH3])    408
C-N   C#CC[NH] + C=C(C)N[C]=O                      388
C-H   C#CCNC(=O)NC([CH2])=C + hydrogen atom ([H])  377
N-H   C#CCNC(=O)[N]C(=C)C + hydrogen atom ([H])    376
C-H   C#C[CH]NC(=O)NC(=C)C + hydrogen atom ([H])   344
C-N   C#CCN[C]=O + C=C(C)[NH]                      334
C-N   C#C[CH2] + C=C(C)NC([NH])=O                  318

CC(NC(=O)c1ccccc1)C(=O)O

bond  radicals formed                                     bond dissociation enthalpy (kJ/mol)
C-H   CC(NC(=O)c1c[c]ccc1)C(=O)O + hydrogen atom ([H])    472
C-H   CC(NC(=O)c1cc[c]cc1)C(=O)O + hydrogen atom ([H])    472
O-H   CC(NC(=O)c1ccccc1)C([O])=O + hydrogen atom ([H])    467
C-H   CC(NC(=O)c1[c]cccc1)C(=O)O + hydrogen atom ([H])    465
C-O   CC([C]=O)NC(=O)c1ccccc1 + hydroxyl radical ([OH])   463
N-H   CC([N]C(=O)c1ccccc1)C(=O)O + hydrogen atom ([H])    450
C-H   [CH2]C(NC(=O)c1ccccc1)C(=O)O + hydrogen atom ([H])  431
C-C   CC(N[C]=O)C(=O)O + phenyl radical ([c]1ccccc1)      427
C-N   CC([NH])C(=O)O + O=[C]c1ccccc1                      409
C-N   C[CH]C(=O)O + [NH]C(=O)c1ccccc1                     370
C-C   C[CH]NC(=O)c1ccccc1 + O=[C]O                        360
C-H   C[C](NC(=O)c1ccccc1)C(=O)O + hydrogen atom ([H])    349
C-C   methyl radical ([CH3]) + O=C(O)[CH]NC(=O)c1ccccc1   311

COCC(C)N[N+](=O)[O-]

bond  radicals formed                                  bond dissociation enthalpy (kJ/mol)
C-H   [CH2]C(COC)N[N+](=O)[O-] + hydrogen atom ([H])   430
N-H   COCC(C)[N][N+](=O)[O-] + hydrogen atom ([H])     427
C-H   [CH2]OCC(C)N[N+](=O)[O-] + hydrogen atom ([H])   406
C-H   CO[CH]C(C)N[N+](=O)[O-] + hydrogen atom ([H])    404
C-H   COC[C](C)N[N+](=O)[O-] + hydrogen atom ([H])     402
C-N   C[CH]COC + [NH][N+](=O)[O-]                      390
C-O   methoxy radical (C[O]) + [CH2]C(C)N[N+](=O)[O-]  367
C-C   COC[CH]N[N+](=O)[O-] + methyl radical ([CH3])    358
C-O   methyl radical ([CH3]) + CC(C[O])N[N+](=O)[O-]   354
C-C   [CH2]OC + C[CH]N[N+](=O)[O-]                     345
N-N   COCC(C)[NH] + O=[N+][O-]                         216

CS(=O)CC(O)=CC(F)(F)F

bond  radicals formed                                  bond dissociation enthalpy (kJ/mol)
C-F   CS(=O)CC(O)=C[C](F)F + fluorine atom ([F])       490
C-H   CS(=O)CC(O)=[C]C(F)(F)F + hydrogen atom ([H])    489
C-O   CS(=O)C[C]=CC(F)(F)F + hydroxyl radical ([OH])   476
C-C   [CH]=C(O)CS(C)=O + F[C](F)F                      474
C-C   [CH2]S(C)=O + O[C]=CC(F)(F)F                     447
C-H   [CH2]S(=O)CC(O)=CC(F)(F)F + hydrogen atom ([H])  430
O-H   CS(=O)CC([O])=CC(F)(F)F + hydrogen atom ([H])    389
C-H   CS(=O)[CH]C(O)=CC(F)(F)F + hydrogen atom ([H])   375
C-S   methyl radical ([CH3]) + O=[S]CC(O)=CC(F)(F)F    246
C-S   C[S]=O + [CH2]C(O)=CC(F)(F)F                     195